## Bonds broken and formed, computed (gas phase, 298.15 K, bond dissociation enthalpies in kJ/mol, ±2 kJ/mol)

O=C(O)CCC(O)CF + hydrogen sulfide, S → O=C(O)CCC(O)S + fluoromethane, CF: ΔH 29.8 kJ/mol
  broken: C-C in O=C(O)CCC(O)CF 365.4, S-H in hydrogen sulfide, S 380.5
  formed: C-S in O=C(O)CCC(O)S 293.4, C-H in fluoromethane, CF 422.7